Computed acidities (gas phase, 298.15 K, ±0.6 kcal/mol):

C1CCC2CCCC3CNCCC23CC1

ion formed                atom  deprotonation enthalpy (kcal/mol)
C1CCC2CCCC3C[N-]CCC23CC1  N     389.9

CS(=O)(=O)CC(=O)OCC=O

ion formed                  atom  deprotonation enthalpy (kcal/mol)
CS(=O)(=O)[CH-]C(=O)OCC=O   C     333.7
CS(=O)(=O)CC(=O)O[CH-]C=O   C     344.2
[CH2-]S(=O)(=O)CC(=O)OCC=O  C     355.3

CC(=O)Nc1cc(Cl)ncc1C(=O)Cl

ion formed                       atom  deprotonation enthalpy (kcal/mol)
CC(=O)[N-]c1cc(Cl)ncc1C(=O)Cl    N     333.2
[CH2-]C(=O)Nc1cc(Cl)ncc1C(=O)Cl  C     347.8

C#CC1CCC(C(=O)OC)N(CCCc2ccccc2)C1

ion formed                            atom  deprotonation enthalpy (kcal/mol)
C#CC1CC[C-](C(=O)OC)N(CCCc2ccccc2)C1  C     366.3
[C-]#CC1CCC(C(=O)OC)N(CCCc2ccccc2)C1  C     371.4

C=CCC(=O)NCCO

ion formed         atom  deprotonation enthalpy (kcal/mol)
C=CCC(=O)[N-]CCO   N     348.0
C=C[CH-]C(=O)NCCO  C     352.2
C=CCC(=O)NCC[O-]   O     360.7